**Computed acidities of COC(=O)C(C)(C)CS (isolated molecules, 298.15 K, machine-learned potential, ±0.5 kcal/mol)**

| ion formed | atom | deprotonation enthalpy (kcal/mol) |
| --- | --- | --- |
| COC(=O)C(C)(C)C[S-] | S | 349.3 |